Calculated reaction thermochemistry (gas phase, 298.15 K, from a machine-learned potential, ±0.6 kcal/mol):

reaction,type,reaction enthalpy (kcal/mol),Gibbs energy of reaction (kcal/mol),log10 K
COC=CC(=O)CCO + Cl → COC(Cl)CC(=O)CCO,addition of hydrogen chloride to the C=C bond,-8.8,1.1,-0.8
COC=CC(=O)CCO + ClCl → COC=CC(=O)C(Cl)CO + Cl,chlorination of a saturated carbon,-26.4,-26.5,19.4
Cn1nccc1NO + O[N+](=O)[O-] → Cn1ncc([N+](=O)[O-])c1NO + O,nitration of the aromatic ring with nitric acid,-31.1,-29.3,21.4
Cn1nccc1NO + ClCl → Cn1ncc(Cl)c1NO + Cl,chlorination of the aromatic ring,-26.8,-26.4,19.3
O=C(CBr)c1cccc(O)c1 + ClCl → O=C(c1cccc(O)c1)C(Cl)Br + Cl,chlorination of a saturated carbon,-23.7,-22.9,16.8
O=C(CBr)c1cccc(O)c1 + C → CBr + CC(=O)c1cccc(O)c1,exchange of groups with methane,0.3,-1.5,1.1
CSC1CCCNC1 + ClCl → ClCSC1CCCNC1 + Cl,chlorination of a saturated carbon,-27.6,-26.8,19.7
CSC1CCCNC1 + ClCl → CSC1CNCC(Cl)C1 + Cl,chlorination of a saturated carbon,-31.6,-31.0,22.7
CC#COC(F)(F)F + [H][H] → CC=COC(F)(F)F,hydrogenation of the C#C bond to C=C,-54.3,-44.7,32.7
CC#COC(F)(F)F + C → C#COC(F)(F)F + CC,exchange of groups with methane,7.0,7.2,-5.3
FC(F)C1=CC1C(F)(F)F + BrBr → FC(F)C1(Br)C(Br)C1C(F)(F)F,addition of bromine to the C=C bond,-42.1,-29.7,21.7
FC(F)C1=CC1C(F)(F)F + ClCl → FC(F)(Cl)C1=CC1C(F)(F)F + Cl,chlorination of a saturated carbon,-28.2,-27.2,19.9